# Calculated electron affinities of radicals (isolated molecules, 298.15 K, from a machine-learned potential, ±1.9 kJ/mol)

| radical | anion | electron affinity (kJ/mol) |
| --- | --- | --- |
| C[Si](C)(C)C1CC[N]1 | C[Si](C)(C)C1CC[N-]1 | 60.7 |